Reaction thermochemistry, computed (isolated molecules, 298.15 K, ±0.6 kcal/mol):

reaction: ΔH (kcal/mol)
CC(=O)Nc1ccc(-c2ccccc2)o1 + ClCl ⇌ O=C(CCl)Nc1ccc(-c2ccccc2)o1 + Cl: -26.6
CC(=O)Nc1ccc(-c2ccccc2)o1 + O[N+](=O)[O-] ⇌ CC(=O)Nc1ccc(-c2ccccc2[N+](=O)[O-])o1 + O: -25.4
CC(=O)Nc1ccc(-c2ccccc2)o1 + C ⇌ CC + O=CNc1ccc(-c2ccccc2)o1: 9.0
CC(=O)Nc1ccc(-c2ccccc2)o1 + O[N+](=O)[O-] ⇌ CC(=O)Nc1cc([N+](=O)[O-])c(-c2ccccc2)o1 + O: -24.6
N#CC1COO1 + O ⇌ NC(=O)C1COO1: -25.4
N#CC1COO1 + ClCl ⇌ N#CC1OOC1Cl + Cl: -30.0
N#CC1COO1 + C ⇌ C#N + CC1COO1: 0.1
N#CC1COO1 + ClCl ⇌ N#CC1(Cl)COO1 + Cl: -27.3
Nc1ccc(C=CCl)cc1 + O ⇌ Nc1ccc(CC(O)Cl)cc1: -12.9
Nc1ccc(C=CCl)cc1 + Cl ⇌ Nc1ccc(CC(Cl)Cl)cc1: -11.2
Nc1ccc(C=CCl)cc1 + BrBr ⇌ Nc1ccc(C(Br)C(Cl)Br)cc1: -21.5
Nc1ccc(C=CCl)cc1 + Br ⇌ Nc1ccc(CC(Cl)Br)cc1: -12.7